**Electron affinities of radicals, calculated (isolated molecules, 298.15 K, from a machine-learned potential, ±0.5 kcal/mol)**

radical: anion; electron affinity (kcal/mol)
CN(C)[CH]S(=O)(=O)NCN: CN(C)[CH-]S(=O)(=O)NCN; 36.8
CN(C)CS(=O)(=O)[N]CN: CN(C)CS(=O)(=O)[N-]CN; 75.3
[O]P(=O)(O)C=CCCc1ccccc1: O=P([O-])(O)C=CCCc1ccccc1; 100.5